# Conformers of C=CO[C@H](/C=C\C(=O)O)OC(F)(F)F, computed (isolated molecules, atoms numbered as in the SMILES, hydrogens last, machine-learned potential, ±0.004 eV)

conformer	shape	energy above the lowest (eV)
1	C1-C2-O3-C4 -4°; C2-O3-C4-C5 -164°; O3-C4-C5-C6 131°; C5-C6-C7-O8 1°; C6-C7-O9-H21 -180°	0.000
2	C1-C2-O3-C4 -170°; C2-O3-C4-C5 -167°; O3-C4-C5-C6 125°; C5-C6-C7-O8 -6°; C6-C7-O9-H21 -180°	0.000
3	C1-C2-O3-C4 4°; C2-O3-C4-C5 -93°; O3-C4-C5-C6 128°; C5-C6-C7-O8 -5°; C6-C7-O9-H21 -180°	0.010
4	C1-C2-O3-C4 -167°; C2-O3-C4-C5 -140°; O3-C4-C5-C6 91°; C5-C6-C7-O8 -2°; C6-C7-O9-H21 179°	0.015
5	C1-C2-O3-C4 -177°; C2-O3-C4-C5 -169°; O3-C4-C5-C6 128°; C5-C6-C7-O8 173°; C6-C7-O9-H21 179°	0.071